Computed conformers (isolated molecules, atoms numbered as in the SMILES, hydrogens last, machine-learned potential, ±0.1 kcal/mol)

CN[C@@H]1[C@H]2CCC[C@@H]2[C@@H]1C(C)=O:

conformer: shape, ΔE (kcal/mol)
- 1: C1-N2-C3-C4 168°; C8-C9-C10-C11 104°; hydrogen bond N2-H···O12 2.30 Å, 0.00
- 2: C1-N2-C3-C4 -69°; C8-C9-C10-C11 92°; hydrogen bond N2-H···O12 2.18 Å, 0.11
- 3: C1-N2-C3-C4 -161°; C8-C9-C10-C11 175°, 2.28
- 4: C1-N2-C3-C4 -65°; C8-C9-C10-C11 -179°, 2.73

CN[C@@H]1[C@@H]2N[C@]2(C(F)(F)F)[C@@H](C(C)(C)C)[C@]1(N)C(C)=O:

- 1: C1-N2-C3-C4 -58°; N5-C6-C7-F8 27°; C6-C11-C12-C13 52°; C11-C16-N17-H38 49°; C11-C16-C18-C19 155°, 0.00
- 2: C1-N2-C3-C4 -65°; N5-C6-C7-F8 -90°; C6-C11-C12-C13 -62°; C11-C16-N17-H38 -81°; C11-C16-C18-C19 42°; hydrogen bond N2-H···O20 2.04 Å, 0.33
- 3: C1-N2-C3-C4 -169°; N5-C6-C7-F8 146°; C6-C11-C12-C13 -178°; C11-C16-N17-H38 178°; C11-C16-C18-C19 24°; hydrogen bond N2-H···O20 2.21 Å, 2.21